# (LiCl)5 clusters (±0.05 eV), calculated

| isomer | shape | neighbours per atom | relative energy (eV) |
| --- | --- | --- | --- |
| A | compact | 2.8 | 0.0 |
| B | compact | 3.0 | 0.0 |
| C | compact | 2.8 | 0.4 |
| D | flat | 2.6 | 0.6 |
| E | compact | 2.8 | 0.6 |
| F | long | 2.4 | 0.7 |

Isomer A (Å):
10
Li5Cl5
Li      0.944     -0.069      0.359
Cl     -2.575      0.937     -1.701
Cl      0.297     -1.656     -1.045
Cl     -3.028     -1.285      1.013
Cl     -2.866     -2.573     -2.318
Li     -1.366     -0.838     -2.472
Li     -1.720     -2.591     -0.327
Cl     -0.093      1.453      1.436
Li     -2.008      0.759      0.553
Li     -3.819     -0.894     -1.104

Neighbours:
Cl: 4 with 3 Li, 1 with 2 Li
Li: 4 with 3 Cl, 1 with 2 Cl

Isomer B (Å):
Cl 0.244 -3.834 -2.703
Li -0.503 -2.903 -0.882
Li 1.644 -0.140 -0.370
Li -1.016 -0.229 0.399
Cl 1.669 -0.001 -2.698
Cl 0.182 1.653 0.087
Li 0.258 -1.715 -3.204
Cl 0.549 -1.819 0.821
Cl -1.646 -0.841 -1.777
Li -0.245 1.023 -2.034

Neighbours:
Cl: 3 with 3 Li, 1 with 2 Li, 1 with 4 Li
Li: 5 with 3 Cl

Isomer C (Å):
atom,x,y,z
Cl,0.326,0.464,-1.701
Cl,-1.025,0.341,1.613
Li,-0.866,1.716,-0.212
Li,-2.902,-0.009,0.445
Cl,-2.993,1.636,-1.069
Li,0.320,-0.928,0.225
Li,-0.536,-2.109,-2.385
Cl,-0.116,-2.962,-0.407
Li,-1.820,0.540,-2.737
Cl,-2.252,-1.423,-3.564

Neighbours:
Cl: 2 with 3 Li, 2 with 2 Li, 1 with 4 Li
Li: 4 with 3 Cl, 1 with 2 Cl

# (NaF)3 clusters (from a machine-learned potential, ±0.5 kcal/mol)

| isomer | shape | neighbours per atom | relative energy (kcal/mol) |
| --- | --- | --- | --- |
| A | flat | 2.0 | 0 |
| B | flat | 2.3 | 2 |
| C | long | 2.7 | 10 |
| D | flat | 2.0 | 26 |

Isomer A (Å):
atom,x,y,z
Na,1.073,2.221,-2.318
Na,-1.108,2.109,0.382
F,-0.519,3.057,-1.336
F,2.063,0.542,-1.687
Na,1.361,-0.317,0.036
F,-0.216,0.416,1.117

Neighbours:
F: 3 with 2 Na
Na: 3 with 2 F

Isomer B (Å):
Na (0.58, 0.26, 0.25); F (1.77, 0.72, -1.33); Na (1.94, -3.60, 0.23); F (3.16, -3.21, -1.34); Na (2.54, -1.22, -1.45); F (1.08, -1.74, 0.47)

Neighbours:
F: 2 with 2 Na, 1 with 3 Na
Na: 2 with 2 F, 1 with 3 F

Isomer C (Å):
F -1.732 0.458 0.667
Na -0.718 -1.015 -0.720
Na -0.312 0.183 2.126
F 0.922 -0.055 0.502
Na -0.249 1.453 -0.713
F -0.575 0.241 -2.345

Neighbours:
F: 2 with 3 Na, 1 with 2 Na
Na: 2 with 3 F, 1 with 2 F

# (YF3)4 clusters (±0.05 eV)

isomer  shape      neighbours per atom  relative energy (eV)
A       compact    2.9                  0.0
B       round      2.8                  0.0
C       flattened  2.8                  0.0
D       round      2.5                  0.2
E       compact    2.8                  0.3

Isomer A (Å):
F (-1.97, 2.68, -0.87); F (0.89, 1.17, -1.07); Y (-2.29, -1.46, 0.96); F (-3.12, -3.23, 1.28); F (-1.09, 0.65, 0.55); F (-4.99, 2.71, 0.85); F (-3.08, 0.14, 2.19); Y (-0.06, 2.84, 0.15); F (-1.62, 2.98, 1.66); Y (0.78, -0.35, 0.42); F (1.23, 1.47, 1.43); F (-0.58, -1.68, -0.53); Y (-3.24, 1.79, 0.72); F (0.90, 4.54, -0.19); F (-3.43, -0.15, -0.34); F (-0.25, -1.38, 1.97)

Neighbours:
F: 8 with 2 Y, 3 with 1 Y, 1 with 4 Y
Y: 3 with 6 F, 1 with 5 F

Isomer B (Å):
F (0.84, -0.99, -2.56); F (0.90, 2.31, 3.13); F (2.42, 0.62, -1.40); F (-3.42, -2.10, -0.08); F (0.25, -0.04, -0.30); F (-1.63, 0.32, -1.82); F (0.03, -2.47, -0.21); F (3.47, -2.77, -0.92); Y (2.00, -1.45, -0.72); Y (-1.69, -1.14, -0.22); F (0.46, 2.32, -3.85); Y (0.63, 1.22, 1.50); F (2.07, -0.39, 1.29); Y (0.44, 1.17, -2.23); F (0.42, 2.40, -0.31); F (-1.29, 0.12, 1.56)

Neighbours:
F: 7 with 2 Y, 4 with 1 Y, 1 with 4 Y
Y: 2 with 6 F, 2 with 5 F

Isomer C (Å):
F -0.962 1.281 -2.236
F -1.087 4.740 -2.442
Y -1.081 2.921 -1.137
F -1.236 2.489 0.995
F 0.826 3.452 -0.223
F -2.507 7.313 -0.003
Y -2.717 5.796 -1.568
F 1.410 3.021 3.159
F -1.309 5.093 0.186
F -1.309 8.521 2.823
Y -1.235 6.877 1.725
F -3.911 6.633 -2.903
F 0.723 6.048 1.615
Y 0.223 3.877 1.829
F -1.371 5.075 2.851
F -3.161 3.750 -1.184

Neighbours:
F: 7 with 2 Y, 4 with 1 Y, 1 with 4 Y
Y: 2 with 6 F, 2 with 5 F

# AlN2H3 clusters (±0.05 eV)

| isomer | shape | neighbours per atom | relative energy (eV) |
| --- | --- | --- | --- |
| A | long | 1.7 | 0.0 |
| B | flat | 1.7 | 0.1 |
| C | compact | 2.0 | 0.8 |
| D | compact | 1.7 | 1.0 |
| E | flattened | 1.7 | 1.2 |
| F | long | 2.0 | 1.4 |
| G | flattened | 2.0 | 1.8 |

Isomer A (Å):
H -0.313 1.780 -0.453
N 1.101 -0.635 -0.983
H -0.998 -0.461 0.931
H 1.359 0.794 1.457
Al 0.066 0.643 0.569
N 1.605 -1.253 -1.735

Neighbours:
Al: 1 with 3 H and 1 N
H: 3 with 1 Al
N: 1 with 1 Al and 1 N, 1 with 1 N

Isomer B (Å):
N (1.55, 0.07, -0.96); H (-1.79, -1.05, 1.00); Al (0.33, -0.81, -0.24); H (-0.67, -2.10, 1.61); N (-0.85, -1.38, 0.92); H (1.96, -0.03, -1.88)

Neighbours:
Al: 1 with 2 N
H: 3 with 1 N
N: 1 with 1 Al and 1 H, 1 with 1 Al and 2 H

Isomer C (Å):
atom,x,y,z
H,0.501,-0.501,-1.605
H,-0.668,0.918,0.017
H,-0.917,-1.224,-1.149
N,-0.029,-0.867,-0.826
N,-0.164,0.080,0.254
Al,0.756,-1.106,1.252

Neighbours:
Al: 1 with 2 N
H: 3 with 1 N
N: 1 with 1 Al and 2 H and 1 N, 1 with 1 Al and 1 H and 1 N